Proton affinities, computed (gas phase, 298.15 K, ±0.02 eV)

N#CCC(=O)C(F)(F)F

ion formed: atom; proton affinity (eV)
[NH+]#CCC(=O)C(F)(F)F: N; 7.781
N#CCC(=[OH+])C(F)(F)F: O; 7.046

N#CCC(=O)CB(O)O

N#CCC(=[OH+])CB(O)O: O; 8.302
N#CCC(=O)CB(O)[OH2+]: O; 8.059

N#CCC(=O)CC#N

N#CCC(=O)CC#[NH+]: N; 7.932
N#CCC(=[OH+])CC#N: O; 7.460

N#CCC(=O)CC(F)(F)F

[NH+]#CCC(=O)CC(F)(F)F: N; 8.013
N#CCC(=[OH+])CC(F)(F)F: O; 7.619

N#CCC(=O)CC=O

N#CCC(=[OH+])CC=O: O; 8.199
N#CCC(=O)CC=[OH+]: O; 8.193
[NH+]#CCC(=O)CC=O: N; 8.166

N#CCC(=O)CCl

[NH+]#CCC(=O)CCl: N; 8.070
N#CCC(=[OH+])CCl: O; 7.804

N#CCC(=O)CO

[NH+]#CCC(=O)CO: N; 8.174
N#CCC(=[OH+])CO: O; 8.040
N#CCC(=O)C[OH2+]: O; 7.813

N#CCCC(=O)Br

[NH+]#CCCC(=O)Br: N; 8.125
N#CCCC(=[OH+])Br: O; 7.578

N#Cc1ccc(C(=O)CC=O)cc1

N#Cc1ccc(C(=[OH+])CC=O)cc1: O; 8.753
[NH+]#Cc1ccc(C(=O)CC=O)cc1: N; 8.302

N#Cc1ccc(CC(=O)Oc2ccccc2)cc1

N#Cc1ccc(CC(=[OH+])Oc2ccccc2)cc1: O; 8.591
[NH+]#Cc1ccc(CC(=O)Oc2ccccc2)cc1: N; 8.538

N#Cc1ccc(CC(=O)S)cc1

[NH+]#Cc1ccc(CC(=O)S)cc1: N; 8.485
N#Cc1ccc(CC(=[OH+])S)cc1: O; 8.350
N#Cc1ccc(CC(=O)[SH2+])cc1: S; 7.762

N#Cc1ccc(CC(N)=O)cc1

N#Cc1ccc(CC(N)=[OH+])cc1: O; 8.978
[NH+]#Cc1ccc(CC(N)=O)cc1: N; 8.598